## Effects of one substituent (calculated, gas phase, 298.15 K, from a machine-learned potential, ±3 kJ/mol)

### Deprotonation enthalpy

{"substituent": "formyl", "molecule": "Nc1cccc(C(=O)CC=O)c1", "product": "Nc1cccc(C(=O)[CH-]C=O)c1", "deprotonation_enthalpy_kj_per_mol": 1404.2}
{"substituent": "carbamoyl", "molecule": "NC(=O)CC(=O)c1cccc(N)c1", "product": "NC(=O)[CH-]C(=O)c1cccc(N)c1", "deprotonation_enthalpy_kj_per_mol": 1413.5}
{"substituent": "acetyl", "molecule": "CC(=O)CC(=O)c1cccc(N)c1", "product": "CC(=O)[CH-]C(=O)c1cccc(N)c1", "deprotonation_enthalpy_kj_per_mol": 1419.0}
{"substituent": "phenyl", "molecule": "Nc1cccc(C(=O)Cc2ccccc2)c1", "product": "Nc1cccc(C(=O)[CH-]c2ccccc2)c1", "deprotonation_enthalpy_kj_per_mol": 1448.3}
{"substituent": "acetamido", "molecule": "CC(=O)NCC(=O)c1cccc(N)c1", "product": "CC(=O)N[CH-]C(=O)c1cccc(N)c1", "deprotonation_enthalpy_kj_per_mol": 1458.0}
{"substituent": "bromo", "molecule": "Nc1cccc(C(=O)CBr)c1", "product": "Nc1cccc(C(=O)[CH-]Br)c1", "deprotonation_enthalpy_kj_per_mol": 1473.4}
{"substituent": "chloro", "molecule": "Nc1cccc(C(=O)CCl)c1", "product": "Nc1cccc(C(=O)[CH-]Cl)c1", "deprotonation_enthalpy_kj_per_mol": 1474.5}
{"substituent": "methoxy", "molecule": "COCC(=O)c1cccc(N)c1", "product": "CO[CH-]C(=O)c1cccc(N)c1", "deprotonation_enthalpy_kj_per_mol": 1502.0}
{"substituent": "cyclopropyl", "molecule": "Nc1cccc(C(=O)CC2CC2)c1", "product": "Nc1cccc(C(=O)[CH-]C2CC2)c1", "deprotonation_enthalpy_kj_per_mol": 1505.1}
{"substituent": "ethyl", "molecule": "CCCC(=O)c1cccc(N)c1", "product": "CC[CH-]C(=O)c1cccc(N)c1", "deprotonation_enthalpy_kj_per_mol": 1512.4}
{"substituent": "methyl", "molecule": "CCC(=O)c1cccc(N)c1", "product": "C[CH-]C(=O)c1cccc(N)c1", "deprotonation_enthalpy_kj_per_mol": 1518.9}
{"substituent": "H", "molecule": "CC(=O)c1cccc(N)c1", "product": "[CH2-]C(=O)c1cccc(N)c1", "deprotonation_enthalpy_kj_per_mol": 1522.9}

{"substituent": "cyano", "molecule": "CS(=O)(=O)CNS(=O)(=O)c1cccc(C#N)c1", "product": "CS(=O)(=O)C[N-]S(=O)(=O)c1cccc(C#N)c1", "deprotonation_enthalpy_kj_per_mol": 1338.6}
{"substituent": "carbamoyl", "molecule": "CS(=O)(=O)CNS(=O)(=O)c1cccc(C(N)=O)c1", "product": "CS(=O)(=O)C[N-]S(=O)(=O)c1cccc(C(N)=O)c1", "deprotonation_enthalpy_kj_per_mol": 1341.2}
{"substituent": "formyl", "molecule": "CS(=O)(=O)CNS(=O)(=O)c1cccc(C=O)c1", "product": "CS(=O)(=O)C[N-]S(=O)(=O)c1cccc(C=O)c1", "deprotonation_enthalpy_kj_per_mol": 1347.0}
{"substituent": "acetyl", "molecule": "CC(=O)c1cccc(S(=O)(=O)NCS(C)(=O)=O)c1", "product": "CC(=O)c1cccc(S(=O)(=O)[N-]CS(C)(=O)=O)c1", "deprotonation_enthalpy_kj_per_mol": 1351.4}
{"substituent": "chloro", "molecule": "CS(=O)(=O)CNS(=O)(=O)c1cccc(Cl)c1", "product": "CS(=O)(=O)C[N-]S(=O)(=O)c1cccc(Cl)c1", "deprotonation_enthalpy_kj_per_mol": 1355.5}
{"substituent": "mercapto", "molecule": "CS(=O)(=O)CNS(=O)(=O)c1cccc(S)c1", "product": "CS(=O)(=O)C[N-]S(=O)(=O)c1cccc(S)c1", "deprotonation_enthalpy_kj_per_mol": 1361.2}
{"substituent": "ethynyl", "molecule": "C#Cc1cccc(S(=O)(=O)NCS(C)(=O)=O)c1", "product": "C#Cc1cccc(S(=O)(=O)[N-]CS(C)(=O)=O)c1", "deprotonation_enthalpy_kj_per_mol": 1361.6}
{"substituent": "hydroxymethyl", "molecule": "CS(=O)(=O)CNS(=O)(=O)c1cccc(CO)c1", "product": "CS(=O)(=O)C[N-]S(=O)(=O)c1cccc(CO)c1", "deprotonation_enthalpy_kj_per_mol": 1364.1}
{"substituent": "vinyl", "molecule": "C=Cc1cccc(S(=O)(=O)NCS(C)(=O)=O)c1", "product": "C=Cc1cccc(S(=O)(=O)[N-]CS(C)(=O)=O)c1", "deprotonation_enthalpy_kj_per_mol": 1369.1}
{"substituent": "methoxy", "molecule": "COc1cccc(S(=O)(=O)NCS(C)(=O)=O)c1", "product": "COc1cccc(S(=O)(=O)[N-]CS(C)(=O)=O)c1", "deprotonation_enthalpy_kj_per_mol": 1370.3}
{"substituent": "cyclopropyl", "molecule": "CS(=O)(=O)CNS(=O)(=O)c1cccc(C2CC2)c1", "product": "CS(=O)(=O)C[N-]S(=O)(=O)c1cccc(C2CC2)c1", "deprotonation_enthalpy_kj_per_mol": 1372.9}
{"substituent": "dimethylamino", "molecule": "CN(C)c1cccc(S(=O)(=O)NCS(C)(=O)=O)c1", "product": "CN(C)c1cccc(S(=O)(=O)[N-]CS(C)(=O)=O)c1", "deprotonation_enthalpy_kj_per_mol": 1379.6}

### Hydrogenation of the C=C bond with [H][H]

{"substituent": "fluoromethyl", "molecule": "C#CCC1C=C(CF)C1", "product": "C#CCC1CC(CF)C1", "reaction_enthalpy_kj_per_mol": -138.6}
{"substituent": "H", "molecule": "C#CCC1C=CC1", "product": "C#CCC1CCC1", "reaction_enthalpy_kj_per_mol": -137.0}
{"substituent": "methoxymethyl", "molecule": "C#CCC1C=C(COC)C1", "product": "C#CCC1CC(COC)C1", "reaction_enthalpy_kj_per_mol": -135.2}
{"substituent": "carboxymethyl", "molecule": "C#CCC1C=C(CC(=O)O)C1", "product": "C#CCC1CC(CC(=O)O)C1", "reaction_enthalpy_kj_per_mol": -134.3}
{"substituent": "phenoxy", "molecule": "C#CCC1C=C(Oc2ccccc2)C1", "product": "C#CCC1CC(Oc2ccccc2)C1", "reaction_enthalpy_kj_per_mol": -129.1}
{"substituent": "trimethylsilyl", "molecule": "C#CCC1C=C([Si](C)(C)C)C1", "product": "C#CCC1CC([Si](C)(C)C)C1", "reaction_enthalpy_kj_per_mol": -125.5}
{"substituent": "2-furyl", "molecule": "C#CCC1C=C(c2ccco2)C1", "product": "C#CCC1CC(c2ccco2)C1", "reaction_enthalpy_kj_per_mol": -119.5}
{"substituent": "hydroxy", "molecule": "C#CCC1C=C(O)C1", "product": "C#CCC1CC(O)C1", "reaction_enthalpy_kj_per_mol": -117.8}